**Computed bond lengths and angles (isolated molecules, atoms numbered as in the SMILES, hydrogens last)**

**COC(=O)c1cc(N(C)C)[nH]n1**

| bond | length (Å) |
| --- | --- |
| C1-O2 | 1.430 |
| O2-C3 | 1.336 |
| C3=O4 | 1.208 |
| C3-C5 | 1.474 |
| C5:C6 | 1.411 |
| C6:C7 | 1.381 |
| C7-N8 | 1.384 |
| N8-C9 | 1.452 |
| N8-C10 | 1.451 |
| C7:N11 | 1.361 |
| N11:N12 | 1.348 |
| N12:C5 | 1.327 |
| C1-H13 | 1.084 |
| C1-H14 | 1.087 |
| C1-H15 | 1.087 |
| C6-H16 | 1.073 |
| C9-H17 | 1.089 |
| C9-H18 | 1.087 |
| C9-H19 | 1.097 |
| C10-H20 | 1.087 |
| C10-H21 | 1.087 |
| C10-H22 | 1.096 |
| N11-H23 | 1.002 |

| angle | value (degrees) |
| --- | --- |
| C1-O2-C3 | 114.1 |
| O2-C3-O4 | 124.0 |
| O2-C3-C5 | 113.1 |
| O4-C3-C5 | 122.9 |
| C3-C5-C6 | 124.7 |
| C3-C5-N12 | 122.5 |
| C6-C5-N12 | 112.8 |
| C5-C6-C7 | 104.2 |
| C6-C7-N8 | 131.5 |
| C6-C7-N11 | 105.9 |
| N8-C7-N11 | 122.5 |
| C7-N8-C9 | 115.7 |
| C7-N8-C10 | 113.6 |
| C9-N8-C10 | 114.0 |

**CS(=O)(=O)[C@@H](O)/C=C/C(=O)[C@@H]1CO1**

| bond | length (Å) |
| --- | --- |
| C1-S2 | 1.763 |
| S2=O3 | 1.438 |
| S2=O4 | 1.432 |
| S2-C5 | 1.815 |
| C5-O6 | 1.394 |
| C5-C7 | 1.486 |
| C7=C8 | 1.335 |
| C8-C9 | 1.485 |
| C9=O10 | 1.214 |
| C9-C11 | 1.495 |
| C11-C12 | 1.469 |
| C12-O13 | 1.420 |
| O13-C11 | 1.428 |
| C1-H14 | 1.086 |
| C1-H15 | 1.087 |
| C1-H16 | 1.087 |
| C5-H17 | 1.098 |
| O6-H18 | 0.964 |
| C7-H19 | 1.084 |
| C8-H20 | 1.080 |
| C11-H21 | 1.082 |
| C12-H22 | 1.081 |
| C12-H23 | 1.083 |

| angle | value (degrees) |
| --- | --- |
| C1-S2-O3 | 108.1 |
| C1-S2-O4 | 109.5 |
| C1-S2-C5 | 104.5 |
| O3-S2-O4 | 120.7 |
| O3-S2-C5 | 104.7 |
| O4-S2-C5 | 108.1 |
| S2-C5-O6 | 109.2 |
| S2-C5-C7 | 111.3 |
| O6-C5-C7 | 111.6 |
| C5-C7-C8 | 123.2 |
| C7-C8-C9 | 119.6 |
| C8-C9-O10 | 123.2 |
| C8-C9-C11 | 117.3 |
| O10-C9-C11 | 119.5 |

**CS(=O)(=O)[C@@H](O)/C=C/C(=O)[C@H]1CO1**

| bond | length (Å) |
| --- | --- |
| C1-S2 | 1.763 |
| S2=O3 | 1.432 |
| S2=O4 | 1.439 |
| S2-C5 | 1.816 |
| C5-O6 | 1.394 |
| C5-C7 | 1.486 |
| C7=C8 | 1.335 |
| C8-C9 | 1.485 |
| C9=O10 | 1.214 |
| C9-C11 | 1.495 |
| C11-C12 | 1.469 |
| C12-O13 | 1.421 |
| O13-C11 | 1.428 |
| C1-H14 | 1.087 |
| C1-H15 | 1.085 |
| C1-H16 | 1.087 |
| C5-H17 | 1.098 |
| O6-H18 | 0.964 |
| C7-H19 | 1.084 |
| C8-H20 | 1.080 |
| C11-H21 | 1.082 |
| C12-H22 | 1.081 |
| C12-H23 | 1.083 |

| angle | value (degrees) |
| --- | --- |
| C1-S2-O3 | 109.5 |
| C1-S2-O4 | 108.2 |
| C1-S2-C5 | 104.6 |
| O3-S2-O4 | 120.7 |
| O3-S2-C5 | 108.1 |
| O4-S2-C5 | 104.6 |
| S2-C5-O6 | 109.1 |
| S2-C5-C7 | 111.1 |
| O6-C5-C7 | 111.7 |
| C5-C7-C8 | 123.2 |
| C7-C8-C9 | 119.7 |
| C8-C9-O10 | 123.2 |
| C8-C9-C11 | 117.2 |
| O10-C9-C11 | 119.6 |

**CS(=O)(=O)[C@@H](O)/C=C\C(=O)[C@@H]1CO1**

| bond | length (Å) |
| --- | --- |
| C1-S2 | 1.762 |
| S2=O3 | 1.440 |
| S2=O4 | 1.434 |
| S2-C5 | 1.826 |
| C5-O6 | 1.398 |
| C5-C7 | 1.498 |
| C7=C8 | 1.337 |
| C8-C9 | 1.488 |
| C9=O10 | 1.216 |
| C9-C11 | 1.493 |
| C11-C12 | 1.468 |
| C12-O13 | 1.425 |
| O13-C11 | 1.426 |
| C1-H14 | 1.087 |
| C1-H15 | 1.087 |
| C1-H16 | 1.086 |
| C5-H17 | 1.086 |
| O6-H18 | 0.966 |
| C7-H19 | 1.083 |
| C8-H20 | 1.081 |
| C11-H21 | 1.082 |
| C12-H22 | 1.082 |
| C12-H23 | 1.081 |

| angle | value (degrees) |
| --- | --- |
| C1-S2-O3 | 108.9 |
| C1-S2-O4 | 108.7 |
| C1-S2-C5 | 102.8 |
| O3-S2-O4 | 119.8 |
| O3-S2-C5 | 105.0 |
| O4-S2-C5 | 110.3 |
| S2-C5-O6 | 107.4 |
| S2-C5-C7 | 107.9 |
| O6-C5-C7 | 113.9 |
| C5-C7-C8 | 125.2 |
| C7-C8-C9 | 123.8 |
| C8-C9-O10 | 123.7 |
| C8-C9-C11 | 116.8 |
| O10-C9-C11 | 119.5 |